Isomers (calculated, isolated molecules, 298.15 K)

C4H5ClF2OS (±0.018 eV)

isomer,ΔH relative to the lowest isomer listed (eV)
O=C(CC(F)F)SCCl,0.000
FC(F)CC(=S)OCCl,0.540

C5H6BrNO2S (±0.02 eV)

isomer,ΔH relative to the lowest isomer listed (eV)
CS(=O)(=O)c1ccc(Br)[nH]1,0.000
C=C[C@H](S/C=C\Br)[N+](=O)[O-],3.417

C5H6N2O (±0.008 eV)

isomer,ΔH relative to the lowest isomer listed (eV)
C#C/C=N\CC(N)=O,0.000
C#C/C=N/CC(N)=O,0.019

C13H15NO (±0.011 eV)

isomer,ΔH relative to the lowest isomer listed (eV)
CO[C@@H]1C=C[C@H](c2ccc(N)cc2)C=C1,0.000
CO[C@@H]1C=C[C@@H](c2ccc(N)cc2)C=C1,0.007

C7H11NO3 (±0.009 eV)

isomer,ΔH relative to the lowest isomer listed (eV)
C/N=C(/C[C@H]1CO1)OC(C)=O,0.000
C/N=C(\C[C@H]1CO1)OC(C)=O,0.138

C9H19PS (±0.009 eV)

isomer,ΔH relative to the lowest isomer listed (eV)
CS[C@@H]1CC[C@@H](P(C)C)CC1,0.000
CS[C@@H]1CC[C@H](P(C)C)CC1,0.064

C10H11N5O (±0.03 eV)

isomer,ΔH relative to the lowest isomer listed (eV)
OCCn1ncnc1/C=N/c1cccnc1,0.000
O/N=C/n1cnc(NCc2cccnc2)c1,1.113
O/N=C/[C@H](Nc1cnccn1)n1cccc1,1.332
c1nncc(CO[C@H]2CCc3c[nH]nc32)n1,1.420
Cc1nnc2c(NN)cccc2c1/C=N/O,2.139

C11H14O2 (±0.02 eV)

isomer,ΔH relative to the lowest isomer listed (eV)
CCOC(=O)c1cccc(CC)c1,0.000
Cc1ccc2c(c1)[C@H](C)C[C@@H](O)O2,0.238
C=C/C=C(/C(=O)C1CCC1)[C@H]1CO1,3.639